# Calculated isomers (isolated molecules, 298.15 K)

## C12H20N6O2 (±1.3 kJ/mol)

| isomer | relative enthalpy (kJ/mol) |
| --- | --- |
| Cn1nnnc1OCC/N=C/[C@H]1CNCC[C@@H](C=O)C1 | 0 |
| Cn1nnnc1OCC/N=C\[C@H]1CNCC[C@H](C=O)C1 | 2 |
| Cn1nnnc1OCC/N=C/[C@H]1CNCC[C@H](C=O)C1 | 2 |
| Cn1nnnc1OCC/N=C\[C@H]1CNCC[C@@H](C=O)C1 | 16 |

## C12H21FN2O4S2 (±1.3 kJ/mol)

| isomer | relative enthalpy (kJ/mol) |
| --- | --- |
| CO[C@H]1C[C@](F)([C@@H](NC(C)=O)C(N)=O)CC[C@@H](O)[C@H](S)S1 | 0 |
| CO[C@H]1C[C@](F)([C@@H](NC(C)=O)C(N)=O)CC[C@H](O)[C@H](S)S1 | 1 |
| CO[C@H]1C[C@](F)([C@H](NC(C)=O)C(N)=O)CC[C@@H](O)[C@@H](S)S1 | 21 |
| CO[C@H]1C[C@](F)([C@H](NC(C)=O)C(N)=O)CC[C@H](O)[C@@H](S)S1 | 22 |

## C12H15BO4 (±3 kJ/mol)

| isomer | relative enthalpy (kJ/mol) |
| --- | --- |
| CCOC(=O)[C@H]1CCc2cccc(B(O)O)c21 | 0 |
| COC(=O)[C@H]1Cc2ccccc2[C@]1(C)B(O)O | 19 |
| C=C[C@H](Cc1ccccc1)OC(=O)CB(O)O | 71 |
| C=C[C@H](OC(=O)CCc1ccccc1)B(O)O | 104 |
| C=C(CO/C=C\B(O)O)c1ccc(OC)cc1 | 237 |
| C=C[C@H](O/C=C\B(O)O)c1ccc(OC)cc1 | 246 |
| C=C[C@H](OC/C=C/B(O)O)Oc1ccccc1 | 254 |
| C=CO[C@H](/C=C/c1ccc(OC)cc1)B(O)O | 257 |
| C=C[C@H](OC/C=C/Oc1ccccc1)B(O)O | 277 |

## C9H15F3O (±1 kJ/mol)

| isomer | relative enthalpy (kJ/mol) |
| --- | --- |
| CC[C@H]1CCCC[C@H](C(F)(F)F)O1 | 0 |
| CC[C@H]1CCCC[C@@H](C(F)(F)F)O1 | 2 |

## C8H12O2 (±0.8 kJ/mol)

| isomer | relative enthalpy (kJ/mol) |
| --- | --- |
| C=CC/C=C/COC(C)=O | 0 |
| C=CC/C=C\COC(C)=O | 5 |

## C14H13NO2 (±1.1 kJ/mol)

| isomer | relative enthalpy (kJ/mol) |
| --- | --- |
| N#Cc1ccc(C(=O)/C=C/[C@H](O)C2CC2)cc1 | 0 |
| N#Cc1ccc(C(=O)/C=C\[C@H](O)C2CC2)cc1 | 5 |

## C11H18N2S (±1 kJ/mol)

| isomer | relative enthalpy (kJ/mol) |
| --- | --- |
| C#C[C@]12CCCC[C@]1(CN)SCNC2 | 0 |
| C#C[C@]12CCCC[C@@]1(CN)SCNC2 | 2 |

## C12H16N2O3S (±1.2 kJ/mol)

| isomer | relative enthalpy (kJ/mol) |
| --- | --- |
| CS(=O)(=O)[C@H]1CCC[C@H](/N=N/c2ccccc2)O1 | 0 |
| CS(=O)(=O)[C@H]1CCC[C@@H](/N=N/c2ccccc2)O1 | 2 |